Calculated isomers (isolated molecules, 298.15 K):

C11H19NO3 (±0.7 kcal/mol)

isomer,relative enthalpy (kcal/mol)
COC(=O)[C@H]1C[C@H]2CNCC[C@@H]2C[C@@H]1O,0.0
CC(=O)N[C@H]1CCCC[C@H](C=O)[C@H]1CO,6.3
O=C(O[C@H]1CCCOC1)[C@H]1CCCCN1,17.3
O=C(N[C@H]1CCCO1)[C@@H]1CCCOCC1,18.3
O=C(O)[C@H]1CCC[C@H]2CCCC[C@]21NO,19.8
COC(=O)[C@H]1CCCC[C@H](/C=N/O)CC1,46.7

C14H30ClN3O2Si (±0.3 kcal/mol)

isomer,relative enthalpy (kcal/mol)
C[C@H]1C[C@H](N)[C@]2(Cl)CNC[C@@H]2[C@]1(N)OC[C@@H](O)[Si](C)(C)C,0.0
C[C@H]1C[C@H](N)[C@@]2(Cl)CNC[C@H]2[C@]1(N)OC[C@@H](O)[Si](C)(C)C,4.4
C[C@H]1C[C@H](N)[C@@]2(Cl)CNC[C@@H]2[C@@]1(N)OC[C@@H](O)[Si](C)(C)C,4.8
C[C@H]1C[C@H](N)[C@@]2(Cl)CNC[C@@H]2[C@]1(N)OC[C@H](O)[Si](C)(C)C,6.8

C11H23BrF2N6O3Si (±0.3 kcal/mol)

isomer,relative enthalpy (kcal/mol)
CC(=O)N([C@H]1N[C@H](Br)NC[C@@]1(NN)[N+](=O)[O-])[Si](C)(C)[C@@H](C)C(F)F,0.0
CC(=O)N([C@H]1N[C@H](Br)NC[C@]1(NN)[N+](=O)[O-])[Si](C)(C)[C@H](C)C(F)F,2.4
CC(=O)N([C@H]1N[C@H](Br)NC[C@@]1(NN)[N+](=O)[O-])[Si](C)(C)[C@H](C)C(F)F,2.6
CC(=O)N([C@H]1N[C@H](Br)NC[C@]1(NN)[N+](=O)[O-])[Si](C)(C)[C@@H](C)C(F)F,3.6

C7H12FNO (±0.2 kcal/mol)

isomer,relative enthalpy (kcal/mol)
C=C[C@H](N/C=C/CF)OC,0.0
C=C[C@H](N/C=C\CF)OC,0.0

C15H24N4S (±0.3 kcal/mol)

isomer,relative enthalpy (kcal/mol)
CC(C)c1ccc(/N=C/N2CCCSC2)nc1N(C)C,0.0
CC(C)c1ccc(/N=C\N2CCCSC2)nc1N(C)C,7.7

C5H8F3NO3S (±0.2 kcal/mol)

isomer,relative enthalpy (kcal/mol)
C/N=C(\CS(C)(=O)=O)OC(F)(F)F,0.0
C/N=C(/CS(C)(=O)=O)OC(F)(F)F,1.6